Tautomeric equilibria (calculated, gas phase, 298.15 K, ±0.4 kcal/mol)

tautomer A: tautomer B; ΔH (A to B) (kcal/mol); ΔG (A to B) (kcal/mol)
OCCCOC(=S)CF: OCCCOC(S)=CF; 15.6; 15.3